**Computed geometry (isolated molecules, Å, at the energy minimum)**

13
C3H7NOS
H -1.030 1.202 1.502
C 1.289 -0.453 0.442
H 2.116 -0.076 -0.143
S 0.349 -1.807 -0.358
H -2.109 0.065 0.679
H 0.683 -0.329 -2.188
O 0.707 0.639 -2.073
C -1.114 0.192 1.103
H -1.129 0.827 -1.404
N -0.192 0.897 -1.019
H 1.480 -0.608 1.494
H -0.992 -0.528 1.907
C -0.057 -0.021 0.058
SMILES: C[C@@]1(NO)CS1

30
C8H15F2N3OS
N 1.868 -2.321 1.141
C -0.061 1.483 0.074
N -2.406 1.301 -0.303
H 0.688 2.103 0.567
H -1.167 2.363 -2.475
N -1.950 0.090 0.338
C 1.724 -0.486 -0.506
C -1.271 3.018 -1.612
H 0.878 -0.338 2.160
C -1.307 2.290 -0.292
H -1.455 3.057 0.474
H -1.725 -0.537 -0.425
H -3.179 1.648 0.247
H -0.591 -2.983 0.150
H -0.987 0.989 1.922
C 0.083 -2.410 -0.486
C -0.704 0.450 1.010
H 2.712 -3.864 0.441
H 0.726 -3.101 -1.028
H -0.497 -1.860 -1.223
C 0.152 -0.731 1.439
H 2.450 -1.698 1.695
H 2.435 0.065 0.116
C 0.942 -1.479 0.359
O 2.817 -2.930 0.249
F -0.251 3.917 -1.611
H -0.472 -1.442 1.982
H 2.291 -1.016 -1.270
S 0.679 0.692 -1.381
F -2.422 3.727 -1.751
SMILES: C[C@@]1(NO)CS[C@@H]2[C@H](C1)NN[C@@H]2C(F)F

30
C8H15F2N3OS
H -0.348 -2.205 3.082
C -0.902 -0.406 -0.680
N -1.528 0.871 -0.339
O -1.276 0.089 2.936
F 1.600 1.605 -3.636
N -0.098 0.367 2.165
H 0.928 -2.903 2.073
H 0.751 -0.801 -2.089
C 0.335 0.007 -1.490
C 0.359 -0.882 1.531
H -1.574 -0.920 -1.377
H 1.330 -1.685 3.290
H -1.941 0.632 2.503
H -0.732 0.609 -3.246
C -0.678 -1.332 0.504
C -0.303 1.092 -2.363
H 2.067 -1.504 0.399
H 1.075 2.770 -2.096
S 1.626 0.710 -0.423
F -0.085 2.993 -3.697
H 2.427 -0.236 1.563
H -2.225 1.705 -2.002
H -0.358 -2.301 0.115
C 0.580 -1.990 2.557
N -1.346 1.702 -1.506
C 1.687 -0.580 0.838
H 0.585 0.628 2.870
H -1.629 -1.493 1.012
H -0.947 1.290 0.382
C 0.619 2.167 -2.879
SMILES: C[C@@]1(NO)CS[C@H]2[C@@H](C1)NN[C@H]2C(F)F

25
C5H13BN2O4
O 0.603 -4.201 0.086
O 1.063 -1.996 -0.536
C -0.533 2.159 1.302
O -1.121 0.102 0.153
H -1.043 -1.616 0.783
C 0.029 0.180 -0.699
H -0.889 -1.277 -1.982
C -0.947 0.711 1.441
H -1.327 2.723 0.808
B 0.285 -2.881 0.204
N 1.098 -0.631 -0.103
H -1.191 0.403 -2.433
H 1.556 1.744 1.024
H 1.039 3.235 0.253
H -0.021 2.050 -1.413
C -0.441 -0.291 -2.057
H -1.908 0.603 1.936
H 1.412 -4.322 -0.411
H -0.373 2.592 2.290
C 0.740 2.212 0.472
H 1.956 -0.304 -0.530
H -0.193 0.155 2.004
H 0.400 -0.332 -2.745
O -0.777 -2.530 0.958
N 0.581 1.511 -0.805
SMILES: C[C@@]1(NOB(O)O)NCCCO1